Bonds broken and formed, calculated (gas phase, 298.15 K, bond dissociation enthalpies in kJ/mol, machine-learned potential, ±3 kJ/mol)

CCc1cccc(NC(=O)Cc2ccccc2)c1 + hydrogen bromide (Br) → bromomethane (CBr) + Cc1cccc(NC(=O)Cc2ccccc2)c1
Broken: C-C in CCc1cccc(NC(=O)Cc2ccccc2)c1 325.6, Br-H in hydrogen bromide (Br) 364.7
Formed: C-Br in bromomethane (CBr) 293.5, C-H in Cc1cccc(NC(=O)Cc2ccccc2)c1 375.7
ΔH = 690.3 - 669.2 = 21.1 kJ/mol

O=S(=O)(CO)NCCl + water (O) → O=S(=O)(CO)NC(O)Cl + hydrogen ([H][H])
Broken: C-H in O=S(=O)(CO)NCCl 404.9, O-H in water (O) 496.4
Formed: C-O in O=S(=O)(CO)NC(O)Cl 398.6, H-H in hydrogen ([H][H]) 435.4
ΔH = 901.3 - 834.0 = 67.3 kJ/mol

N#Cc1ccc(CSC(=O)C[N+](=O)[O-])cc1 + hydrogen chloride (Cl) → N#Cc1ccc(CCl)cc1 + O=C(S)C[N+](=O)[O-]
Broken: C-S in N#Cc1ccc(CSC(=O)C[N+](=O)[O-])cc1 270.3, Cl-H in hydrogen chloride (Cl) 431.1
Formed: C-Cl in N#Cc1ccc(CCl)cc1 293.3, S-H in O=C(S)C[N+](=O)[O-] 368.6
ΔH = 701.4 - 661.9 = 39.5 kJ/mol